Wagon cut from lithium fluoride, Li28F28, calculated:

Root-mean-square spreads of the atoms along three axes (Å): as cut 3.7 × 3.4 × 1.5, relaxed 2.8 × 2.3 × 1.8

Energy released: 30.9 eV, ±2%